**Calculated acidities (isolated molecules, 298.15 K, ±2 kJ/mol)**

**C1OCC2CNCC2S1**

{"ion_formed": "C1OCC2C[N-]CC2S1", "atom": "N", "deprotonation_enthalpy_kj_per_mol": 1600}

**C=COCC=CS**

{"ion_formed": "C=COCC=C[S-]", "atom": "S", "deprotonation_enthalpy_kj_per_mol": 1409}

**C=CCOC(=O)C(O)F**

{"ion_formed": "C=CCOC(=O)C([O-])F", "atom": "O", "deprotonation_enthalpy_kj_per_mol": 1455}
{"ion_formed": "C=CCOC(=O)[C-](O)F", "atom": "C", "deprotonation_enthalpy_kj_per_mol": 1567}

**CN(CF)C(=O)CC#N**

{"ion_formed": "CN(CF)C(=O)[CH-]C#N", "atom": "C", "deprotonation_enthalpy_kj_per_mol": 1421}

**Oc1cncc(F)c1**

{"ion_formed": "[O-]c1cncc(F)c1", "atom": "O", "deprotonation_enthalpy_kj_per_mol": 1411}

**NCCC(O)C(O)S**

{"ion_formed": "NCCC(O)C(O)[S-]", "atom": "S", "deprotonation_enthalpy_kj_per_mol": 1412}
{"ion_formed": "NCCC([O-])C(O)S", "atom": "O", "deprotonation_enthalpy_kj_per_mol": 1490}

**CCC=CCC(=O)OC**

{"ion_formed": "CCC=C[CH-]C(=O)OC", "atom": "C", "deprotonation_enthalpy_kj_per_mol": 1492}

**c1cn[nH]c1**

{"ion_formed": "c1cn[n-]c1", "atom": "N", "deprotonation_enthalpy_kj_per_mol": 1484}

**CSCC(=O)NCF**

{"ion_formed": "CSCC(=O)[N-]CF", "atom": "N", "deprotonation_enthalpy_kj_per_mol": 1464}
{"ion_formed": "CS[CH-]C(=O)NCF", "atom": "C", "deprotonation_enthalpy_kj_per_mol": 1488}

**OCCc1ccc(O)s1**

{"ion_formed": "[O-]c1ccc(CCO)s1", "atom": "O", "deprotonation_enthalpy_kj_per_mol": 1392}
{"ion_formed": "[O-]CCc1ccc(O)s1", "atom": "O", "deprotonation_enthalpy_kj_per_mol": 1529}